Computed positions (Å) and forces (eV/Å, ±0.009), one bond to hydrogen stretched or pressed. Atoms in the order of the SMILES, hydrogens last

molecule                           bond    relaxed length (Å)  length (Å)  force on H, away from its neighbour (eV/Å)  energy above the relaxed shape (eV)
CC(=O)/C=C\[C@H]1C[C@H]1OC(F)(F)F  C1–H14  1.085               1.411       -4.682                                      1.027

## CC(=O)/C=C\[C@H]1C[C@H]1OC(F)(F)F

atom  x (Å)   y (Å)   z (Å)   Fx (eV/Å)  Fy (eV/Å)  Fz (eV/Å)
C1    -0.863  -0.769  3.694   2.289      0.704      3.009
C2    -0.079  -0.591  2.418   0.334      0.107      0.292
O3    1.095   -0.268  2.439   -0.027     -0.007     -0.104
C4    -0.837  -0.841  1.170   -0.058     -0.015     0.047
C5    -0.388  -0.650  -0.082  0.023      -0.004     0.027
C6    0.935   -0.162  -0.480  0.006      0.017      0.034
C7    1.603   -0.844  -1.669  0.022      -0.032     -0.027
C8    1.098   0.535   -1.808  0.011      0.007      0.005
O9    -0.023  0.667   -2.661  -0.001     -0.007     -0.004
C10   -0.690  1.827   -2.541  -0.027     -0.011     0.008
F11   -1.706  1.801   -3.384  -0.005     0.001      -0.010
F12   -1.169  2.024   -1.311  0.005      0.000      0.007
F13   0.073   2.884   -2.832  0.023      0.018      -0.004
H14   -0.035  -0.508  4.806   -2.751     -0.867     -3.688
H15   -1.721  -0.097  3.701   0.096      0.095      0.207
H16   -1.250  -1.787  3.750   0.126      -0.010     0.218
H17   -1.850  -1.200  1.295   -0.016     -0.003     -0.012
H18   -1.067  -0.877  -0.896  -0.012     -0.004     0.001
H19   1.581   0.173   0.315   -0.010     -0.002     -0.012
H20   1.026   -1.611  -2.165  0.007      0.011      0.003
H21   2.669   -1.005  -1.630  -0.024     0.001      0.001
H22   1.790   1.361   -1.872  -0.008     0.001      0.000